Geometry, computed (isolated molecules, Å, at the energy minimum):

30
C13H13F2NS
H -0.70 2.42 -0.39
H -2.72 1.00 0.37
H -4.71 1.28 -1.09
C -0.43 -0.28 -0.36
C -3.71 1.28 -1.52
C 0.31 -0.93 0.35
C 0.86 -2.96 1.62
H -0.11 -3.36 1.36
C -1.31 0.52 -1.19
C 2.47 -1.19 1.51
H -3.76 0.81 -2.50
H -1.61 2.32 -3.31
H -3.08 -0.49 -0.49
C -2.74 0.54 -0.62
F 3.30 0.08 -0.27
F 3.97 0.61 1.74
C -0.74 1.94 -1.36
C 2.85 -3.23 2.70
N 1.65 -3.72 2.37
C -1.58 2.78 -2.31
H 4.28 -1.63 2.59
C 3.30 -1.98 2.30
H 3.47 -3.87 3.31
H 0.28 1.86 -1.75
H 2.11 0.90 1.09
H -1.35 0.05 -2.18
C 2.90 0.16 1.03
S -3.27 3.02 -1.72
H -1.16 3.77 -2.42
C 1.21 -1.69 1.16

Structure: FC(F)c1ccncc1C#CC1CCSCC1